## Bonds broken and formed, calculated (gas phase, 298.15 K, bond dissociation enthalpies in kJ/mol, machine-learned potential, ±2 kJ/mol)

CC(=O)OC(CCO)CCO + hydrogen bromide (Br) → OCBr + CC(=O)OC(C)CCO: ΔH 4 kJ/mol
  broken: C-C in CC(=O)OC(CCO)CCO 358, Br-H in hydrogen bromide (Br) 365
  formed: C-Br in OCBr 287, C-H in CC(=O)OC(C)CCO 432

ClCCCCCCc1ccccc1 + chlorine (ClCl) → ClCCCCCl + ClCCc1ccccc1: ΔH -99 kJ/mol
  broken: C-C in ClCCCCCCc1ccccc1 374, Cl-Cl in chlorine (ClCl) 242
  formed: C-Cl in ClCCCCCl 357, C-Cl in ClCCc1ccccc1 358